Heats of reaction, computed (isolated molecules, 298.15 K, from a machine-learned potential, ±3 kJ/mol):

| reaction | type | heat of reaction (kJ/mol) |
| --- | --- | --- |
| CN(C)c1cc(CN)nc(CN)c1 + nitric acid (O[N+](=O)[O-]) -> CN(C)c1cc(CN)nc(CN)c1[N+](=O)[O-] + water (O) | nitration of the aromatic ring with nitric acid | -90.0 |
| CN(C)c1cc(CN)nc(CN)c1 + chlorine (ClCl) -> CN(CCl)c1cc(CN)nc(CN)c1 + hydrogen chloride (Cl) | chlorination of a saturated carbon | -134.5 |
| CN(C)c1cc(CN)nc(CN)c1 + chlorine (ClCl) -> CN(C)c1cc(CN)nc(CN)c1Cl + hydrogen chloride (Cl) | chlorination of the aromatic ring | -103.3 |
| CN(C)c1cc(CN)nc(CN)c1 + chlorine (ClCl) -> CN(C)c1cc(CN)nc(C(N)Cl)c1 + hydrogen chloride (Cl) | chlorination of a saturated carbon | -147.1 |
| CN(C)c1cc(CN)nc(CN)c1 + methane (C) -> methylamine (CN) + Cc1cc(N(C)C)cc(CN)n1 | exchange of groups with methane | 19.4 |
| CN(C)c1cc(F)cc(C=O)n1 + chlorine (ClCl) -> CN(C)c1cc(F)c(Cl)c(C=O)n1 + hydrogen chloride (Cl) | chlorination of the aromatic ring | -90.0 |
| CN(C)c1cc(F)cc(C=O)n1 + hydroxylamine (NO) -> CN(C)c1cc(F)cc(C=NO)n1 + water (O) | oxime formation | -55.7 |
| CN(C)c1cc(F)cc(C=O)n1 + methylamine (CN) -> CN=Cc1cc(F)cc(N(C)C)n1 + water (O) | imine formation with methylamine | -25.6 |
| CN(C)c1cc(F)cc(C=O)n1 + hydrogen ([H][H]) -> CN(C)c1cc(F)cc(CO)n1 | hydrogenation of the C=O bond | -73.7 |
| CN(C)c1cc(F)cc(C=O)n1 + chlorine (ClCl) -> CN(C)c1nc(C=O)cc(F)c1Cl + hydrogen chloride (Cl) | chlorination of the aromatic ring | -91.8 |
| CN(C)c1cc(F)cc(C=O)n1 + nitric acid (O[N+](=O)[O-]) -> CN(C)c1nc(C=O)cc(F)c1[N+](=O)[O-] + water (O) | nitration of the aromatic ring with nitric acid | -75.2 |
| CN(C)c1cc(F)cc(C=O)n1 + nitric acid (O[N+](=O)[O-]) -> CN(C)c1cc(F)c([N+](=O)[O-])c(C=O)n1 + water (O) | nitration of the aromatic ring with nitric acid | -73.7 |
| CN(C)c1cc(N)nc(S)c1 + nitric acid (O[N+](=O)[O-]) -> CN(C)c1cc(S)nc(N)c1[N+](=O)[O-] + water (O) | nitration of the aromatic ring with nitric acid | -111.3 |
| CN(C)c1cc(N)nc(S)c1 + nitric acid (O[N+](=O)[O-]) -> CN(C)c1cc(N)nc(S)c1[N+](=O)[O-] + water (O) | nitration of the aromatic ring with nitric acid | -98.0 |
| CN(C)c1cc(N)nc(S)c1 + chlorine (ClCl) -> CN(C)c1cc(N)nc(S)c1Cl + hydrogen chloride (Cl) | chlorination of the aromatic ring | -103.7 |
| CN(C)c1cc(N)nc(S)c1 + chlorine (ClCl) -> CN(C)c1cc(S)nc(N)c1Cl + hydrogen chloride (Cl) | chlorination of the aromatic ring | -109.6 |
| CN(C)c1cc(N)nc(S)c1 + chlorine (ClCl) -> CN(CCl)c1cc(N)nc(S)c1 + hydrogen chloride (Cl) | chlorination of a saturated carbon | -134.0 |
| CN(C)c1cc(O)cc(-c2ccccc2)n1 + chlorine (ClCl) -> CN(CCl)c1cc(O)cc(-c2ccccc2)n1 + hydrogen chloride (Cl) | chlorination of a saturated carbon | -139.9 |
| CN(C)c1cc(O)cc(-c2ccccc2)n1 + chlorine (ClCl) -> CN(C)c1cc(O)cc(-c2cccc(Cl)c2)n1 + hydrogen chloride (Cl) | chlorination of the aromatic ring | -124.1 |
| CN(C)c1cc(O)cc(-c2ccccc2)n1 + nitric acid (O[N+](=O)[O-]) -> CN(C)c1cc(O)c([N+](=O)[O-])c(-c2ccccc2)n1 + water (O) | nitration of the aromatic ring with nitric acid | -121.4 |
| CN(C)c1cc(O)cc(-c2ccccc2)n1 + nitric acid (O[N+](=O)[O-]) -> CN(C)c1cc(O)cc(-c2ccc([N+](=O)[O-])cc2)n1 + water (O) | nitration of the aromatic ring with nitric acid | -130.0 |
| CN(C)c1cc(O)cc(-c2ccccc2)n1 + chlorine (ClCl) -> CN(C)c1cc(O)c(Cl)c(-c2ccccc2)n1 + hydrogen chloride (Cl) | chlorination of the aromatic ring | -115.3 |
| CN(C)c1cc(O)cc(C(F)(F)F)n1 + chlorine (ClCl) -> CN(CCl)c1cc(O)cc(C(F)(F)F)n1 + hydrogen chloride (Cl) | chlorination of a saturated carbon | -134.6 |
| CN(C)c1cc(O)cc(C(F)(F)F)n1 + chlorine (ClCl) -> CN(C)c1nc(C(F)(F)F)cc(O)c1Cl + hydrogen chloride (Cl) | chlorination of the aromatic ring | -106.9 |
| CN(C)c1cc(O)cc(C(F)(F)F)n1 + nitric acid (O[N+](=O)[O-]) -> CN(C)c1nc(C(F)(F)F)cc(O)c1[N+](=O)[O-] + water (O) | nitration of the aromatic ring with nitric acid | -109.1 |
| CN(C)c1cc(O)cc(C(F)(F)F)n1 + methane (C) -> Cc1cc(O)cc(N(C)C)n1 + fluoroform (FC(F)F) | exchange of groups with methane | 15.0 |
| CN(C)c1cc(O)cc(C(F)(F)F)n1 + chlorine (ClCl) -> CN(C)c1cc(O)c(Cl)c(C(F)(F)F)n1 + hydrogen chloride (Cl) | chlorination of the aromatic ring | -108.5 |
| CN(C)c1cc(O)cc(C(F)(F)F)n1 + nitric acid (O[N+](=O)[O-]) -> CN(C)c1cc(O)c([N+](=O)[O-])c(C(F)(F)F)n1 + water (O) | nitration of the aromatic ring with nitric acid | -104.3 |
| CN(C)c1cc(S)nc(CN)c1 + chlorine (ClCl) -> CN(C)c1cc(S)nc(C(N)Cl)c1 + hydrogen chloride (Cl) | chlorination of a saturated carbon | -145.4 |
| CN(C)c1cc(S)nc(CN)c1 + chlorine (ClCl) -> CN(C)c1cc(S)nc(CN)c1Cl + hydrogen chloride (Cl) | chlorination of the aromatic ring | -102.3 |
| CN(C)c1cc(S)nc(CN)c1 + chlorine (ClCl) -> CN(C)c1cc(CN)nc(S)c1Cl + hydrogen chloride (Cl) | chlorination of the aromatic ring | -103.3 |
| CN(C)c1cc(S)nc(CN)c1 + methane (C) -> methylamine (CN) + Cc1cc(N(C)C)cc(S)n1 | exchange of groups with methane | 19.4 |
| CN(C)c1cc(S)nc(CN)c1 + nitric acid (O[N+](=O)[O-]) -> CN(C)c1cc(S)nc(CN)c1[N+](=O)[O-] + water (O) | nitration of the aromatic ring with nitric acid | -96.3 |
| CN(C)c1cc(S)nc(CN)c1 + chlorine (ClCl) -> CN(CCl)c1cc(S)nc(CN)c1 + hydrogen chloride (Cl) | chlorination of a saturated carbon | -134.1 |
| CN(C)c1cc(S)nc(CN)c1 + nitric acid (O[N+](=O)[O-]) -> CN(C)c1cc(CN)nc(S)c1[N+](=O)[O-] + water (O) | nitration of the aromatic ring with nitric acid | -93.9 |